# Computed heats of reaction (isolated molecules, 298.15 K, ±3 kJ/mol)

reaction	ΔH (kJ/mol)	Gibbs energy of reaction (kJ/mol)
COc1ccc(NC(=O)O)cc1 + ClCl = O=C(O)Nc1ccc(OCCl)cc1 + Cl	-126	-123
CP(C)N(CO)C(=O)O + CO = COC(=O)N(CO)P(C)C + O	-20	-15
CS(=O)(=O)N(C(=O)O)[N+](=O)[O-] + ClCl = O=C(O)N([N+](=O)[O-])S(=O)(=O)CCl + Cl	-90	-87